Calculated tautomeric equilibria (isolated molecules, 298.15 K, machine-learned potential, ±0.5 kcal/mol)

| tautomer A | tautomer B | ΔH (A to B) (kcal/mol) | ΔG (A to B) (kcal/mol) |
| --- | --- | --- | --- |
| CC(O)=NCOCC(F)(F)F | CC(=O)NCOCC(F)(F)F | -12.6 | -13.6 |
| C=C(O)NCOCC(F)(F)F | CC(=O)NCOCC(F)(F)F | -25.5 | -26.4 |
| C=C(O)NCOCC(N)=O | CC(=O)NCOCC(N)=O | -26.6 | -26.9 |
| CC(O)=NCOCC(=N)O | CC(=O)NCOCC(N)=O | -27.4 | -27.6 |
| C=C(O)NCOCC(=N)O | CC(=O)NCOCC(N)=O | -39.4 | -39.8 |
| CC(O)=NCOCC(N)=O | CC(=O)NCOCC(N)=O | -14.4 | -14.3 |